# Computed reaction energies (isolated molecules, 298.15 K, ±2 kJ/mol)

| reaction | type | reaction enthalpy (kJ/mol) |
| --- | --- | --- |
| C=CCCCC(F)(F)F + O ⇌ OCCCCCC(F)(F)F | addition of water to the C=C bond | -35 |
| C=CCCCC(F)(F)F + C ⇌ C=CCCCC + FC(F)F | exchange of groups with methane | 44 |
| C=CCCCC=C + Br ⇌ C=CCCCC(C)Br | addition of hydrogen bromide to the C=C bond | -84 |
| C=CCCCC=C + ClCl ⇌ C=CCC(Cl)CC=C + Cl | chlorination of a saturated carbon | -131 |
| C=CCCCCC + Br ⇌ CCCCCC(C)Br | addition of hydrogen bromide to the C=C bond | -81 |
| C=CCCCCC + O ⇌ CCCCCCCO | addition of water to the C=C bond | -34 |
| C=CCCCCC#N + O ⇌ C=CCCCCC(N)=O | addition of water to the C≡N bond | -69 |
| C=CCCCCC#N + O ⇌ N#CCCCCCCO | addition of water to the C=C bond | -36 |